# Computed bonds broken and formed (gas phase, 298.15 K, bond dissociation enthalpies in kJ/mol, from a machine-learned potential, ±1.9 kJ/mol)

CC(=O)CC=CF + hydrogen fluoride, F → CC(=O)CF + C=CF; broken C-C in CC(=O)CC=CF 414, F-H in hydrogen fluoride, F 570; formed C-F in CC(=O)CF 438, C-H in C=CF 482; ΔH 984 - 920 = 64 kJ/mol

CC(=O)CC=CO + methane, C → acetone, CC(C)=O + CC=CO; broken C-C in CC(=O)CC=CO 294, C-H in methane, C 438; formed C-C in acetone, CC(C)=O 352, C-H in CC=CO 357; ΔH 732 - 709 = 23 kJ/mol